Tautomers, computed (gas phase, 298.15 K, machine-learned potential, ±0.013 eV)

| tautomer A | tautomer B | ΔH (A to B) (eV) | ΔG (A to B) (eV) |
| --- | --- | --- | --- |
| C=C(C)CC=S | C=C(C)C=CS | -0.225 | -0.206 |